Geometry (calculated, isolated molecules, Å, at the energy minimum)

**CC(=O)[C@H](c1ccccc1)[C@@H](C[C@@H]1CCCO1)NN, C15H22N2O2**

41
C15H22N2O2
C 2.532 0.606 2.926
C 1.856 0.708 1.588
O 2.295 1.391 0.687
C 0.643 -0.197 1.376
C 1.119 -1.446 0.667
C 0.847 -2.703 1.206
C 1.235 -3.863 0.542
C 1.904 -3.778 -0.673
C 2.187 -2.528 -1.215
C 1.801 -1.370 -0.550
C -0.461 0.554 0.612
C -1.532 -0.346 -0.003
C -2.201 0.256 -1.226
C -1.275 0.446 -2.448
C -1.445 1.923 -2.826
C -2.751 2.281 -2.134
O -2.706 1.559 -0.912
N -1.143 1.445 1.551
N -0.213 2.360 2.140
H 2.801 -0.435 3.116
H 3.421 1.228 2.945
H 1.833 0.918 3.700
H 0.238 -0.481 2.349
H 0.317 -2.773 2.147
H 1.014 -4.829 0.974
H 2.206 -4.678 -1.192
H 2.714 -2.454 -2.157
H 2.040 -0.400 -0.964
H 0.044 1.119 -0.184
H -2.280 -0.560 0.763
H -1.102 -1.298 -0.313
H -3.049 -0.376 -1.510
H -0.242 0.202 -2.209
H -1.589 -0.210 -3.259
H -1.476 2.090 -3.901
H -0.636 2.521 -2.407
H -2.862 3.336 -1.896
H -3.612 1.955 -2.729
H -1.850 1.941 1.019
H 0.058 3.088 1.483
H -0.682 2.799 2.920

Rotational constants (GHz): 0.488, 0.296, 0.225

**CC(=O)[C@H](c1cnc2ccccc2n1)c1[nH]cnc1O, C14H12N4O2**

32
C14H12N4O2
C 0.254 -1.303 -3.119
C 0.564 -1.749 -1.720
O 1.601 -2.303 -1.430
C -0.518 -1.472 -0.675
C -0.430 -0.015 -0.248
C -1.468 0.531 0.566
N -1.453 1.766 0.993
C -0.372 2.519 0.629
C -0.288 3.859 1.066
C 0.793 4.626 0.712
C 1.825 4.087 -0.088
C 1.763 2.788 -0.526
C 0.659 1.982 -0.173
N 0.607 0.690 -0.617
C -0.463 -2.374 0.511
N 0.697 -2.831 1.111
C 0.339 -3.548 2.195
N -0.970 -3.563 2.367
C -1.458 -2.837 1.329
O -2.784 -2.604 1.174
H -0.135 -0.287 -3.114
H 1.147 -1.363 -3.732
H -0.518 -1.955 -3.531
H -1.494 -1.617 -1.147
H -2.308 -0.094 0.850
H -1.091 4.246 1.678
H 0.861 5.651 1.047
H 2.670 4.705 -0.354
H 2.539 2.350 -1.137
H 1.601 -2.764 0.674
H 1.054 -4.046 2.824
H -3.226 -3.075 1.886

Rotational constants (GHz): 0.602, 0.230, 0.197

**CC(=O)[C@H](c1nc[nH]n1)c1n[nH]cc1N(C)C, C10H14N6O**

31
C10H14N6O
C 1.117 -2.588 -0.215
C 0.339 -1.567 -0.999
O 0.678 -1.186 -2.094
C -0.969 -1.087 -0.348
C -1.810 -0.338 -1.328
N -2.579 -0.992 -2.246
C -3.126 -0.006 -2.923
N -2.709 1.173 -2.436
N -1.861 0.980 -1.402
C -0.713 -0.352 0.935
N -1.620 -0.405 1.907
N -1.091 0.308 2.909
C 0.130 0.815 2.617
C 0.418 0.408 1.328
N 1.590 0.606 0.577
C 1.435 1.553 -0.524
C 2.739 0.947 1.393
H 0.569 -3.532 -0.228
H 1.221 -2.276 0.822
H 2.093 -2.728 -0.669
H -1.528 -1.989 -0.085
H -3.813 -0.096 -3.745
H -2.951 2.103 -2.722
H -1.594 0.378 3.772
H 0.692 1.390 3.331
H 2.306 1.482 -1.173
H 0.549 1.316 -1.103
H 1.346 2.583 -0.154
H 3.627 0.960 0.764
H 2.643 1.938 1.862
H 2.873 0.201 2.175

Rotational constants (GHz): 0.711, 0.388, 0.347

**CC(=O)[C@H](c1nncs1)[C@H]1CC[C@H](S(N)(=O)=O)SC1, C10H15N3O3S3**

34
C10H15N3O3S3
C -3.907 1.588 0.537
C -2.906 0.561 0.093
O -3.195 -0.591 -0.134
C -1.468 1.063 -0.101
C -1.402 1.678 -1.466
N -1.208 2.950 -1.666
N -1.189 3.282 -2.995
C -1.372 2.247 -3.756
S -1.591 0.763 -2.920
C -0.423 -0.042 0.101
C 0.980 0.487 -0.189
C 2.065 -0.576 -0.051
C 2.133 -1.154 1.355
S 3.479 -2.316 1.519
N 3.147 -3.449 0.382
O 4.661 -1.636 1.095
O 3.379 -2.913 2.810
S 0.593 -1.957 1.863
C -0.509 -0.566 1.529
H -3.792 2.503 -0.043
H -3.709 1.842 1.580
H -4.914 1.195 0.442
H -1.284 1.886 0.595
H -1.389 2.312 -4.832
H -0.655 -0.866 -0.579
H 1.024 0.893 -1.201
H 1.191 1.321 0.488
H 3.036 -0.142 -0.294
H 1.875 -1.393 -0.749
H 2.395 -0.380 2.083
H 2.832 -4.318 0.784
H 3.915 -3.554 -0.264
H -1.503 -0.954 1.747
H -0.289 0.238 2.237

Rotational constants (GHz): 0.587, 0.147, 0.129

**CC(=O)[C@H](c1nncs1)[C@H]1CC[C@@H](S(N)(=O)=O)SC1, C10H15N3O3S3**

34
C10H15N3O3S3
C -0.154 -1.181 -4.135
C -0.694 -0.421 -2.953
O -1.852 -0.085 -2.884
C 0.308 -0.028 -1.853
C 1.061 -1.239 -1.386
N 0.546 -2.435 -1.407
N 1.373 -3.386 -0.877
C 2.496 -2.879 -0.467
S 2.642 -1.185 -0.696
C -0.374 0.743 -0.706
C -1.109 -0.193 0.251
C -1.916 0.560 1.302
C -1.096 1.506 2.179
S -0.075 0.605 3.360
N 0.603 1.733 4.325
O -0.961 -0.153 4.183
O 0.994 -0.017 2.646
S -0.131 2.706 1.244
C 0.641 1.613 0.024
H -0.189 -2.244 -3.903
H 0.884 -0.920 -4.340
H -0.777 -0.980 -5.001
H 1.021 0.642 -2.347
H 3.273 -3.472 -0.013
H -1.110 1.398 -1.179
H -0.393 -0.852 0.742
H -1.789 -0.823 -0.322
H -2.430 -0.148 1.953
H -2.677 1.170 0.811
H -1.766 2.097 2.806
H 1.174 2.396 3.819
H -0.053 2.159 4.962
H 1.135 2.298 -0.668
H 1.397 1.014 0.529

Rotational constants (GHz): 0.475, 0.211, 0.177

**CC(=O)[C@H](c1nncs1)[C@@H]1CC[C@H](S(N)(=O)=O)SC1, C10H15N3O3S3**

34
C10H15N3O3S3
C -1.184 -2.661 2.870
C -1.199 -1.297 2.234
O -2.060 -0.484 2.463
C -0.055 -0.999 1.248
C 1.231 -1.006 2.025
N 1.398 -0.307 3.109
N 2.650 -0.441 3.643
C 3.395 -1.246 2.946
S 2.624 -1.914 1.565
C -0.281 0.315 0.481
C -1.430 0.128 -0.511
C -1.800 1.411 -1.246
C -0.665 2.038 -2.053
S -0.323 1.099 -3.541
N 0.703 2.096 -4.341
O -1.523 1.050 -4.317
O 0.354 -0.110 -3.175
S 0.830 2.329 -1.095
C 0.993 0.746 -0.236
H -1.336 -3.419 2.100
H -1.976 -2.728 3.609
H -0.220 -2.857 3.338
H -0.019 -1.828 0.533
H 4.413 -1.476 3.213
H -0.553 1.079 1.213
H -2.313 -0.216 0.025
H -1.152 -0.646 -1.231
H -2.639 1.227 -1.918
H -2.117 2.163 -0.521
H -0.968 3.015 -2.429
H 1.673 1.846 -4.215
H 0.429 2.178 -5.310
H 1.317 -0.013 -0.949
H 1.800 0.929 0.474

Rotational constants (GHz): 0.537, 0.170, 0.151